## Calculated reaction thermochemistry (isolated molecules, 298.15 K, ±1.5 to 3 kJ/mol)

reaction: ΔH (kJ/mol)
- C=NCCO + hydrogen ([H][H]) = CNCCO: -99.3
- C=NCCO + methane (C) = C=NCC + methanol (CO): 28.9
- C=NCF + chlorine (ClCl) = C=NC(F)Cl + hydrogen chloride (Cl): -118.8
- C=NCF + hydrogen ([H][H]) = CNCF: -113.4
- C=NCN(C)C + chlorine (ClCl) = C=NCN(C)CCl + hydrogen chloride (Cl): -140.8
- C=NCN(C)C + hydrogen ([H][H]) = CNCN(C)C: -101.4
- C=NCO + chlorine (ClCl) = C=NC(O)Cl + hydrogen chloride (Cl): -141.0
- C=NCO + hydrogen ([H][H]) = CNCO: -109.0
- C=NCOC(C)=O + hydrogen ([H][H]) = CNCOC(C)=O: -118.6
- C=NCOC(C)=O + chlorine (ClCl) = C=NCOC(=O)CCl + hydrogen chloride (Cl): -93.0
- C=NCP(C)C + chlorine (ClCl) = C=NC(Cl)P(C)C + hydrogen chloride (Cl): -131.5
- C=NCP(C)C + chlorine (ClCl) = C=NCP(C)CCl + hydrogen chloride (Cl): -104.1
- C=NC[N+](=O)[O-] + 3 hydrogen ([H][H]) = C=NCN + 2 water (O): -455.6
- C=NC[N+](=O)[O-] + chlorine (ClCl) = C=NC(Cl)[N+](=O)[O-] + hydrogen chloride (Cl): -113.8
- C=NC[Si](C)(C)C + hydrogen ([H][H]) = CNC[Si](C)(C)C: -89.5
- C=NC[Si](C)(C)C + chlorine (ClCl) = C=NC(Cl)[Si](C)(C)C + hydrogen chloride (Cl): -138.5
- C=NCc1ccccc1 + chlorine (ClCl) = C=NC(Cl)c1ccccc1 + hydrogen chloride (Cl): -124.1
- C=NCc1ccccc1 + chlorine (ClCl) = C=NCc1ccc(Cl)cc1 + hydrogen chloride (Cl): -123.6
- C=NCc1ccco1 + nitric acid (O[N+](=O)[O-]) = C=NCc1ccc([N+](=O)[O-])o1 + water (O): -109.4
- C=NCc1ccco1 + chlorine (ClCl) = C=NC(Cl)c1ccco1 + hydrogen chloride (Cl): -126.0
- C=NCc1cccs1 + chlorine (ClCl) = C=NC(Cl)c1cccs1 + hydrogen chloride (Cl): -129.3
- C=NCc1cccs1 + chlorine (ClCl) = C=NCc1sccc1Cl + hydrogen chloride (Cl): -119.6
- C=NCc1ccncc1 + chlorine (ClCl) = C=NC(Cl)c1ccncc1 + hydrogen chloride (Cl): -119.8
- C=NCc1ccncc1 + nitric acid (O[N+](=O)[O-]) = C=NCc1ccnc([N+](=O)[O-])c1 + water (O): -122.5